Enthalpies of homolysis (calculated, isolated molecules, 298.15 K, from a machine-learned potential, ±2 kJ/mol):

CC(Cl)c1ccc([N+](=O)[O-])cc1:

| bond | radicals formed | enthalpy of homolysis (kJ/mol) |
| --- | --- | --- |
| C-H | CC(Cl)c1c[c]c([N+](=O)[O-])cc1 + [H] | 483.7 |
| C-H | CC(Cl)c1[c]cc([N+](=O)[O-])cc1 + [H] | 475.5 |
| C-H | [CH2]C(Cl)c1ccc([N+](=O)[O-])cc1 + [H] | 426.2 |
| C-C | C[CH]Cl + O=[N+]([O-])c1cc[c]cc1 | 418.7 |
| C-H | C[C](Cl)c1ccc([N+](=O)[O-])cc1 + [H] | 355.7 |
| C-C | [CH3] + O=[N+]([O-])c1ccc([CH]Cl)cc1 | 320.0 |
| C-N | CC(Cl)c1cc[c]cc1 + O=[N+][O-] | 307.7 |
| C-Cl | C[CH]c1ccc([N+](=O)[O-])cc1 + [Cl] | 295.3 |

CC(Cl)c1ccccc1:

| bond | radicals formed | enthalpy of homolysis (kJ/mol) |
| --- | --- | --- |
| C-H | CC(Cl)c1cc[c]cc1 + [H] | 472.7 |
| C-H | CC(Cl)c1[c]cccc1 + [H] | 472.2 |
| C-H | CC(Cl)c1c[c]ccc1 + [H] | 472.0 |
| C-H | [CH2]C(Cl)c1ccccc1 + [H] | 425.5 |
| C-C | C[CH]Cl + [c]1ccccc1 | 417.1 |
| C-H | C[C](Cl)c1ccccc1 + [H] | 360.9 |
| C-C | [CH3] + Cl[CH]c1ccccc1 | 323.1 |
| C-Cl | C[CH]c1ccccc1 + [Cl] | 302.9 |

CC(Cl)c1ccco1:

| bond | radicals formed | enthalpy of homolysis (kJ/mol) |
| --- | --- | --- |
| C-H | CC(Cl)c1[c]cco1 + [H] | 502.7 |
| C-H | CC(Cl)c1c[c]co1 + [H] | 502.4 |
| C-H | CC(Cl)c1cc[c]o1 + [H] | 501.8 |
| C-C | C[CH]Cl + [c]1ccco1 | 452.6 |
| C-H | [CH2]C(Cl)c1ccco1 + [H] | 425.9 |
| C-H | C[C](Cl)c1ccco1 + [H] | 347.4 |
| C-C | [CH3] + Cl[CH]c1ccco1 | 317.1 |
| C-Cl | C[CH]c1ccco1 + [Cl] | 287.0 |

CC(Cl)c1ccncc1:

| bond | radicals formed | enthalpy of homolysis (kJ/mol) |
| --- | --- | --- |
| C-H | CC(Cl)c1[c]cncc1 + [H] | 474.3 |
| C-H | CC(Cl)c1c[c]ncc1 + [H] | 449.1 |
| C-H | [CH2]C(Cl)c1ccncc1 + [H] | 426.2 |
| C-C | C[CH]Cl + [c]1ccncc1 | 414.1 |
| C-H | C[C](Cl)c1ccncc1 + [H] | 359.7 |
| C-C | [CH3] + Cl[CH]c1ccncc1 | 324.7 |
| C-Cl | C[CH]c1ccncc1 + [Cl] | 302.0 |

CC([SiH3])Cl:

| bond | radicals formed | enthalpy of homolysis (kJ/mol) |
| --- | --- | --- |
| C-H | [CH2]C([SiH3])Cl + [H] | 418.8 |
| Si-H | CC([SiH2])Cl + [H] | 385.9 |
| C-H | C[C]([SiH3])Cl + [H] | 384.5 |
| C-C | [CH3] + [SiH3][CH]Cl | 351.6 |
| C-Si | C[CH]Cl + [SiH3] | 337.8 |
| C-Cl | C[CH][SiH3] + [Cl] | 336.0 |

CCC(Cl)B(O)O:

| bond | radicals formed | enthalpy of homolysis (kJ/mol) |
| --- | --- | --- |
| B-O | CCC(Cl)[B]O + [OH] | 625.0 |
| O-H | CCC(Cl)B([O])O + [H] | 485.6 |
| C-H | [CH2]CC(Cl)B(O)O + [H] | 425.6 |
| C-B | CC[CH]Cl + O[B]O | 424.6 |
| C-H | C[CH]C(Cl)B(O)O + [H] | 409.5 |
| C-C | [CH3] + [CH2]C(Cl)B(O)O | 376.6 |
| C-H | CC[C](Cl)B(O)O + [H] | 373.8 |
| C-C | [CH2]C + OB(O)[CH]Cl | 340.8 |
| C-Cl | CC[CH]B(O)O + [Cl] | 338.0 |